Computed bonds broken and formed (isolated molecules, 298.15 K, bond dissociation enthalpies in kJ/mol, ±2 kJ/mol):

COC(C)Cc1ccccc1 + chlorine, ClCl -> chloromethane, CCl + COC(Cl)Cc1ccccc1; broken C-C in COC(C)Cc1ccccc1 361.2, Cl-Cl in chlorine, ClCl 242.0; formed C-Cl in chloromethane, CCl 349.7, C-Cl in COC(Cl)Cc1ccccc1 355.6; ΔH 603.2 - 705.3 = -102.1 kJ/mol